# Isomers (calculated, isolated molecules, 298.15 K)

## C13H17NO3 (±3 kJ/mol)

{"isomer": "COc1ccc(CC(=N)OCCC(C)=O)cc1", "relative_enthalpy_kj_per_mol": 186.2}
{"isomer": "CC(=O)ON1CCO[C@H](Cc2ccccc2)C1", "relative_enthalpy_kj_per_mol": 266.4}
{"isomer": "COc1ccc(C(=O)CCC(=O)N(C)C)cc1", "relative_enthalpy_kj_per_mol": 146.3}
{"isomer": "COc1ccc(N[C@H](C(=O)O)C2CCC2)cc1", "relative_enthalpy_kj_per_mol": 201.4}
{"isomer": "CC(C)(C)[C@H](NC(=O)c1ccccc1)C(=O)O", "relative_enthalpy_kj_per_mol": 0.0}
{"isomer": "COC(=O)N1CCO[C@H](Cc2ccccc2)C1", "relative_enthalpy_kj_per_mol": 118.6}
{"isomer": "CC(=O)O[C@H]1CN(Cc2ccccc2)CCO1", "relative_enthalpy_kj_per_mol": 148.4}
{"isomer": "COC(=O)[C@H]1CN(Cc2ccccc2)CCO1", "relative_enthalpy_kj_per_mol": 183.1}

## C15H26N3O4P (±1.4 kJ/mol)

{"isomer": "C[P@](CCCO)c1nnc([C@H](O)CC(=O)N2CCCCCC2)o1", "relative_enthalpy_kj_per_mol": 0.0}
{"isomer": "C[P@](CCCO)c1nnc([C@@H](O)CC(=O)N2CCCCCC2)o1", "relative_enthalpy_kj_per_mol": 10.7}

## C11H13BO4 (±1.1 kJ/mol)

{"isomer": "Cc1ccc(COC(=O)/C=C\\B(O)O)cc1", "relative_enthalpy_kj_per_mol": 0.0}
{"isomer": "Cc1ccc(COC(=O)/C=C/B(O)O)cc1", "relative_enthalpy_kj_per_mol": 14.6}

## C5H7NO5 (±0.9 kJ/mol)

{"isomer": "CO[C@H]1COC(=O)[C@H]1[N+](=O)[O-]", "relative_enthalpy_kj_per_mol": 3.6}
{"isomer": "CO[C@H]1COC(=O)[C@@H]1[N+](=O)[O-]", "relative_enthalpy_kj_per_mol": 0.0}

## C13H16N2 (±3 kJ/mol)

{"isomer": "CC(C)(C)c1c[nH]c(-c2ccccc2)n1", "relative_enthalpy_kj_per_mol": 0.0}
{"isomer": "CC(C)(C)c1cc(-c2ccccc2)[nH]n1", "relative_enthalpy_kj_per_mol": 57.4}
{"isomer": "CC(C)c1c[nH]c(Cc2ccccc2)n1", "relative_enthalpy_kj_per_mol": 17.2}
{"isomer": "N#Cc1ccc(C[C@H]2CCCNC2)cc1", "relative_enthalpy_kj_per_mol": 68.4}
{"isomer": "C(#C[C@H]1CN[C@@H]2CC[C@@H]2C1)c1cc[nH]c1", "relative_enthalpy_kj_per_mol": 308.3}
{"isomer": "CC(C)c1nc(Cc2ccccc2)c[nH]1", "relative_enthalpy_kj_per_mol": 21.8}
{"isomer": "CC(C)(C)c1nc(-c2ccccc2)c[nH]1", "relative_enthalpy_kj_per_mol": 0.8}
{"isomer": "CC(C)c1cc(Cc2ccccc2)n[nH]1", "relative_enthalpy_kj_per_mol": 73.1}

## C9H7FN2O2S (±3 kJ/mol)

{"isomer": "CS(=O)(=O)c1cc(F)cc2ncncc12", "relative_enthalpy_kj_per_mol": 20.1}
{"isomer": "NS(=O)(=O)c1cccc2c(F)cncc12", "relative_enthalpy_kj_per_mol": 0.0}

## C6H10O2S (±1.7 kJ/mol)

{"isomer": "CC#CCCS(C)(=O)=O", "relative_enthalpy_kj_per_mol": 199.0}
{"isomer": "CC(=O)CSC[C@H]1CO1", "relative_enthalpy_kj_per_mol": 154.6}
{"isomer": "C=C[C@H](CO)S/C=C\\O", "relative_enthalpy_kj_per_mol": 157.8}
{"isomer": "C=C[C@H](O)S/C=C/OC", "relative_enthalpy_kj_per_mol": 207.9}
{"isomer": "CS[C@H]1CO[C@@H](C=O)C1", "relative_enthalpy_kj_per_mol": 101.1}
{"isomer": "CSC(=O)CCC(C)=O", "relative_enthalpy_kj_per_mol": 0.0}
{"isomer": "C=CCCOC(=O)CS", "relative_enthalpy_kj_per_mol": 72.6}
{"isomer": "C=CCCC(=S)OCO", "relative_enthalpy_kj_per_mol": 118.2}

## C5H9FO (±0.7 kJ/mol)

{"isomer": "C[C@H]1C[C@@H](F)CO1", "relative_enthalpy_kj_per_mol": 2.3}
{"isomer": "C[C@H]1C[C@H](F)CO1", "relative_enthalpy_kj_per_mol": 0.0}